**Bond lengths and angles of CSc1nn(C(N)=O)c(C(=O)Oc2ccccc2)c1S, computed (isolated molecules, atoms numbered as in the SMILES, hydrogens last)**

bond: length (Å)
C1-S2: 1.799
S2-C3: 1.737
C3:N4: 1.321
N4:N5: 1.362
N5-C6: 1.421
C6-N7: 1.350
C6=O8: 1.207
N5:C9: 1.371
C9-C10: 1.475
C10=O11: 1.203
C10-O12: 1.342
O12-C13: 1.400
C13:C14: 1.383
C14:C15: 1.390
C15:C16: 1.391
C16:C17: 1.391
C17:C18: 1.391
C9:C19: 1.373
C19-S20: 1.743
C19:C3: 1.427
C18:C13: 1.384

angle: value (degrees)
C1-S2-C3: 99.4
S2-C3-N4: 124.0
S2-C3-C19: 124.4
N4-C3-C19: 111.6
C3-N4-N5: 105.4
N4-N5-C6: 119.5
N4-N5-C9: 111.5
C6-N5-C9: 126.8
N5-C6-N7: 112.4
N5-C6-O8: 121.2
N7-C6-O8: 126.4
N5-C9-C10: 126.3
N5-C9-C19: 107.0
C10-C9-C19: 126.4